# Computed conformers (gas phase, atoms numbered as in the SMILES, hydrogens last, ±0.4 kJ/mol)

## CS(=O)(=O)/C(=C\CC(=O)O)C1CC1

conformer  shape                                                                                                                         relative energy (kJ/mol)
1          C1-S2-C5-C6 107°; C5-C6-C7-C8 -66°; C6-C7-C8-O9 -4°; C7-C8-O10-H20 -180°; S2-C5-C11-C12 161°                                  0.0
2          C1-S2-C5-C6 89°; C5-C6-C7-C8 102°; C6-C7-C8-O9 100°; C7-C8-O10-H20 -1°; S2-C5-C11-C12 89°; hydrogen bond O10-H···O3 1.81 Å    6.1
3          C1-S2-C5-C6 98°; C5-C6-C7-C8 100°; C6-C7-C8-O9 98°; C7-C8-O10-H20 0°; S2-C5-C11-C12 90°; hydrogen bond O10-H···O4 1.81 Å      6.1
4          C1-S2-C5-C6 78°; C5-C6-C7-C8 101°; C6-C7-C8-O9 100°; C7-C8-O10-H20 -1°; S2-C5-C11-C12 -86°; hydrogen bond O10-H···O3 1.80 Å   9.2
5          C1-S2-C5-C6 169°; C5-C6-C7-C8 -104°; C6-C7-C8-O9 -99°; C7-C8-O10-H20 0°; S2-C5-C11-C12 155°; hydrogen bond O10-H···O4 1.80 Å  10.2

## CS(=O)(=O)/C(=C\c1ccc([N+](=O)[O-])cc1)C1CC1

conformer  shape                                                                          relative energy (kJ/mol)
1          C1-S2-C5-C6 -47°; C5-C6-C7-C8 134°; C9-C10-N11-O12 -1°; S2-C5-C16-C17 153°     0.0
2          C1-S2-C5-C6 152°; C5-C6-C7-C8 -141°; C9-C10-N11-O12 -179°; S2-C5-C16-C17 -70°  1.5
3          C1-S2-C5-C6 102°; C5-C6-C7-C8 -76°; C9-C10-N11-O12 180°; S2-C5-C16-C17 162°    5.4

## CS(=O)(=O)/C(=C\c1ccccc1)C1CC1

conformer  shape                                                    relative energy (kJ/mol)
1          C1-S2-C5-C6 45°; C5-C6-C7-C8 -133°; S2-C5-C13-C14 -82°   0.0
2          C1-S2-C5-C6 53°; C5-C6-C7-C8 -129°; S2-C5-C13-C14 162°   4.4
3          C1-S2-C5-C6 150°; C5-C6-C7-C8 -145°; S2-C5-C13-C14 -70°  5.6
4          C1-S2-C5-C6 47°; C5-C6-C7-C8 -129°; S2-C5-C13-C14 -30°   8.7

## CS(=O)(=O)/C=C(/C1CC1)[N+](=O)[O-]

conformer  shape                                                  relative energy (kJ/mol)
1          C1-S2-C5-C6 87°; C5-C6-C7-C8 25°; C5-C6-N10-O11 -67°   0.0
2          C1-S2-C5-C6 89°; C5-C6-C7-C8 -88°; C5-C6-N10-O11 116°  0.4

## CS(=O)(=O)/C=C(\C1CC1)[N+](=O)[O-]

conformer  shape                                                     relative energy (kJ/mol)
1          C1-S2-C5-C6 -154°; C5-C6-C7-C8 -44°; C5-C6-N10-O11 -162°  0.0
2          C1-S2-C5-C6 45°; C5-C6-C7-C8 112°; C5-C6-N10-O11 157°     2.7
3          C1-S2-C5-C6 108°; C5-C6-C7-C8 -60°; C5-C6-N10-O11 -146°   5.4

## CS(=O)(=O)/C=C(\CCl)C1CC1

conformer  shape                                                   relative energy (kJ/mol)
1          C1-S2-C5-C6 -79°; C5-C6-C7-Cl8 103°; C5-C6-C9-C10 18°   0.0
2          C1-S2-C5-C6 -76°; C5-C6-C7-Cl8 103°; C5-C6-C9-C10 -81°  2.3
3          C1-S2-C5-C6 102°; C5-C6-C7-Cl8 112°; C5-C6-C9-C10 15°   8.0